# Enthalpies of isomers, computed (gas phase, 298.15 K)

## C10H7F3N2O (±0.7 kcal/mol)

{"isomer": "N#Cc1cccc(NC(=O)CC(F)(F)F)c1", "delta_h_relative_to_the_lowest_isomer_listed_kcal_per_mol": 0.0}
{"isomer": "N#Cc1cccc(C(=O)NCC(F)(F)F)c1", "delta_h_relative_to_the_lowest_isomer_listed_kcal_per_mol": 0.3}
{"isomer": "N#CCNC(=O)c1cccc(C(F)(F)F)c1", "delta_h_relative_to_the_lowest_isomer_listed_kcal_per_mol": 5.8}

## C6H14BNO2 (±0.5 kcal/mol)

{"isomer": "CN(B(O)O)C1CCCC1", "delta_h_relative_to_the_lowest_isomer_listed_kcal_per_mol": 0.0}
{"isomer": "NCOB(O)C1CCCC1", "delta_h_relative_to_the_lowest_isomer_listed_kcal_per_mol": 22.1}
{"isomer": "OB(O)[C@@H]1CCCNCC1", "delta_h_relative_to_the_lowest_isomer_listed_kcal_per_mol": 23.7}
{"isomer": "OB(O)[C@@H]1CCCCNC1", "delta_h_relative_to_the_lowest_isomer_listed_kcal_per_mol": 25.2}

## C14H13NO (±0.3 kcal/mol)

{"isomer": "Nc1ccc(/C=C/C=C/c2ccco2)cc1", "delta_h_relative_to_the_lowest_isomer_listed_kcal_per_mol": 0.0}
{"isomer": "Nc1ccc(/C=C/C=C\\c2ccco2)cc1", "delta_h_relative_to_the_lowest_isomer_listed_kcal_per_mol": 1.5}
{"isomer": "Nc1ccc(/C=C\\C=C\\c2ccco2)cc1", "delta_h_relative_to_the_lowest_isomer_listed_kcal_per_mol": 2.4}
{"isomer": "Nc1ccc(/C=C\\C=C/c2ccco2)cc1", "delta_h_relative_to_the_lowest_isomer_listed_kcal_per_mol": 4.4}

## C8H12N2O (±0.5 kcal/mol)

{"isomer": "CN(C)c1cc(CO)ccn1", "delta_h_relative_to_the_lowest_isomer_listed_kcal_per_mol": 0.0}
{"isomer": "CN(C)c1cccnc1CO", "delta_h_relative_to_the_lowest_isomer_listed_kcal_per_mol": 4.6}
{"isomer": "COc1cccnc1N(C)C", "delta_h_relative_to_the_lowest_isomer_listed_kcal_per_mol": 10.5}

## C5H7BrO2S (±0.19 kcal/mol)

{"isomer": "CSC(=O)/C=C\\[C@@H](O)Br", "delta_h_relative_to_the_lowest_isomer_listed_kcal_per_mol": 0.0}
{"isomer": "CSC(=O)/C=C/[C@@H](O)Br", "delta_h_relative_to_the_lowest_isomer_listed_kcal_per_mol": 0.9}

## C9H11ClO (±0.5 kcal/mol)

{"isomer": "O[C@@H](CCl)Cc1ccccc1", "delta_h_relative_to_the_lowest_isomer_listed_kcal_per_mol": 0.0}
{"isomer": "CCOCc1ccc(Cl)cc1", "delta_h_relative_to_the_lowest_isomer_listed_kcal_per_mol": 11.9}
{"isomer": "COCc1cccc(CCl)c1", "delta_h_relative_to_the_lowest_isomer_listed_kcal_per_mol": 14.7}
{"isomer": "ClCc1ccc(C2CCC2)o1", "delta_h_relative_to_the_lowest_isomer_listed_kcal_per_mol": 31.9}
{"isomer": "C#C[C@]1(C=O)C[C@](Cl)(CC)C1", "delta_h_relative_to_the_lowest_isomer_listed_kcal_per_mol": 60.6}
{"isomer": "C=CO[C@@H](C#CC)/C=C/CCl", "delta_h_relative_to_the_lowest_isomer_listed_kcal_per_mol": 77.6}

## C18H31F2NO2S (±0.3 kcal/mol)

{"isomer": "CC(C)[C@@H]1C[C@@H](C)CC[C@H](CO[C@]2(/C=N/O)C[C@H](C(F)F)CS2)C1", "delta_h_relative_to_the_lowest_isomer_listed_kcal_per_mol": 0.0}
{"isomer": "CC(C)[C@@H]1C[C@@H](C)CC[C@H](CO[C@@]2(/C=N/O)C[C@@H](C(F)F)CS2)C1", "delta_h_relative_to_the_lowest_isomer_listed_kcal_per_mol": 0.1}
{"isomer": "CC(C)[C@@H]1C[C@@H](C)CC[C@H](CO[C@@]2(/C=N\\O)C[C@H](C(F)F)CS2)C1", "delta_h_relative_to_the_lowest_isomer_listed_kcal_per_mol": 1.1}
{"isomer": "CC(C)[C@@H]1C[C@@H](C)CC[C@H](CO[C@@]2(/C=N\\O)C[C@@H](C(F)F)CS2)C1", "delta_h_relative_to_the_lowest_isomer_listed_kcal_per_mol": 2.1}

## C14H20N2O4S (±0.3 kcal/mol)

{"isomer": "O=C(C[C@@H]1CCC[C@H]1S(=O)(=O)c1nnco1)C1CCCC1", "delta_h_relative_to_the_lowest_isomer_listed_kcal_per_mol": 0.0}
{"isomer": "O=C(C[C@@H]1CCC[C@@H]1S(=O)(=O)c1nnco1)C1CCCC1", "delta_h_relative_to_the_lowest_isomer_listed_kcal_per_mol": 2.7}